**Computed bond lengths and angles (isolated molecules, atoms numbered as in the SMILES, hydrogens last)**

C=Cc1oc(N)cc1O

bond: length (Å)
C1=C2: 1.341
C2-C3: 1.431
C3:O4: 1.388
O4:C5: 1.346
C5-N6: 1.379
C5:C7: 1.360
C7:C8: 1.426
C8-O9: 1.356
C8:C3: 1.365

angle: value (degrees)
C1-C2-C3: 125.9
C2-C3-O4: 119.0
C2-C3-C8: 133.1
O4-C3-C8: 107.9
C3-O4-C5: 107.2
O4-C5-N6: 115.0
O4-C5-C7: 111.9
N6-C5-C7: 133.0
C5-C7-C8: 104.6
C7-C8-O9: 122.5
C7-C8-C3: 108.4
O9-C8-C3: 129.1

C=Cc1oc(OC(C)=O)cc1N

bond: length (Å)
C1=C2: 1.341
C2-C3: 1.434
C3:O4: 1.385
O4:C5: 1.338
C5-O6: 1.355
O6-C7: 1.367
C7-C8: 1.496
C7=O9: 1.196
C5:C10: 1.356
C10:C11: 1.435
C11-N12: 1.395
C11:C3: 1.366

angle: value (degrees)
C1-C2-C3: 125.6
C2-C3-O4: 118.3
C2-C3-C11: 132.8
O4-C3-C11: 108.9
C3-O4-C5: 106.4
O4-C5-O6: 110.9
O4-C5-C10: 112.9
O6-C5-C10: 136.1
C5-O6-C7: 119.9
O6-C7-C8: 109.5
O6-C7-O9: 123.8
C8-C7-O9: 126.7
C5-C10-C11: 104.4
C10-C11-N12: 124.5

C=Cc1oc(OC)cc1SC

bond: length (Å)
C1=C2: 1.339
C2-C3: 1.439
C3:O4: 1.376
O4:C5: 1.345
C5-O6: 1.330
O6-C7: 1.421
C5:C8: 1.358
C8:C9: 1.441
C9-S10: 1.747
S10-C11: 1.809
C9:C3: 1.365

angle: value (degrees)
C1-C2-C3: 124.7
C2-C3-O4: 118.4
C2-C3-C9: 132.3
O4-C3-C9: 109.3
C3-O4-C5: 106.8
O4-C5-O6: 113.2
O4-C5-C8: 112.3
O6-C5-C8: 134.6
C5-O6-C7: 113.3
C5-C8-C9: 104.6
C8-C9-S10: 127.3
C8-C9-C3: 107.1
S10-C9-C3: 125.6
C9-S10-C11: 99.8

CC(=O)Nc1cc(C(C)C)c(F)o1

bond: length (Å)
C1-C2: 1.507
C2=O3: 1.214
C2-N4: 1.370
N4-C5: 1.385
C5:C6: 1.351
C6:C7: 1.452
C7-C8: 1.497
C8-C9: 1.528
C8-C10: 1.527
C7:C11: 1.344
C11-F12: 1.316
C11:O13: 1.354
O13:C5: 1.366

angle: value (degrees)
C1-C2-O3: 123.0
C1-C2-N4: 114.9
O3-C2-N4: 122.1
C2-N4-C5: 123.8
N4-C5-C6: 135.5
N4-C5-O13: 112.9
C6-C5-O13: 111.6
C5-C6-C7: 106.0
C6-C7-C8: 127.7
C6-C7-C11: 104.2
C8-C7-C11: 128.2
C7-C8-C9: 110.7
C7-C8-C10: 110.8
C9-C8-C10: 110.6

CC(=O)Nc1cc(C2CC2)c(F)o1

bond: length (Å)
C1-C2: 1.507
C2=O3: 1.214
C2-N4: 1.370
N4-C5: 1.385
C5:C6: 1.351
C6:C7: 1.452
C7-C8: 1.474
C8-C9: 1.508
C9-C10: 1.501
C7:C11: 1.346
C11-F12: 1.315
C11:O13: 1.353
O13:C5: 1.367
C10-C8: 1.503

angle: value (degrees)
C1-C2-O3: 123.1
C1-C2-N4: 114.9
O3-C2-N4: 122.0
C2-N4-C5: 123.6
N4-C5-C6: 135.6
N4-C5-O13: 112.9
C6-C5-O13: 111.5
C5-C6-C7: 106.0
C6-C7-C8: 127.2
C6-C7-C11: 104.2
C8-C7-C11: 128.6
C7-C8-C9: 119.1
C7-C8-C10: 120.0
C9-C8-C10: 59.8